# Bonds broken and formed, computed (isolated molecules, 298.15 K, bond dissociation enthalpies in kJ/mol, from a machine-learned potential, ±1.9 kJ/mol)

C=CCSCCO + F → C=CCSCC(O)F + [H][H]
Broken: C-H in C=CCSCCO 392.6, F-H in F 570.3
Formed: C-F in C=CCSCC(O)F 491.9, H-H in [H][H] 435.4
ΔH = 962.9 - 927.3 = 35.6 kJ/mol

C=CCSCF + S → C=CCS + FCS
Broken: C-S in C=CCSCF 254.4, S-H in S 380.5
Formed: C-S in C=CCS 252.7, S-H in FCS 363.7
ΔH = 634.9 - 616.4 = 18.5 kJ/mol

C=CCSCc1ccccc1 + Cl → C=CCCl + SCc1ccccc1
Broken: C-S in C=CCSCc1ccccc1 260.2, Cl-H in Cl 431.1
Formed: C-Cl in C=CCCl 290.4, S-H in SCc1ccccc1 366.3
ΔH = 691.3 - 656.7 = 34.6 kJ/mol

CC#CCSCBr + CCl → C + ClCC#CCSCBr
Broken: H-C in CC#CCSCBr 380.4, C-Cl in CCl 349.7
Formed: H-C in C 438.0, C-Cl in ClCC#CCSCBr 292.3
ΔH = 730.1 - 730.3 = -0.2 kJ/mol

CC#CCSCC + S → CCSCS + C#CC
Broken: C-C in CC#CCSCC 484.8, S-H in S 380.5
Formed: C-S in CCSCS 280.7, C-H in C#CC 558.1
ΔH = 865.3 - 838.8 = 26.5 kJ/mol